Bond strengths of CC(Br)CCN(C)C, calculated (gas phase, 298.15 K, ±0.02 eV)

{"bond": "C-Br", "radicals_formed": "C[CH]CCN(C)C + bromine atom ([Br])", "bond_dissociation_enthalpy_ev": 3.134}
{"bond": "C-N", "radicals_formed": "C[N]CCC(C)Br + methyl radical ([CH3])", "bond_dissociation_enthalpy_ev": 3.362}
{"bond": "C-C", "radicals_formed": "[CH2]C(C)Br + [CH2]N(C)C", "bond_dissociation_enthalpy_ev": 3.465}
{"bond": "C-N", "radicals_formed": "[CH2]CC(C)Br + C[N]C", "bond_dissociation_enthalpy_ev": 3.476}
{"bond": "C-C", "radicals_formed": "C[CH]Br + [CH2]CN(C)C", "bond_dissociation_enthalpy_ev": 3.887}
{"bond": "C-C", "radicals_formed": "methyl radical ([CH3]) + CN(C)CC[CH]Br", "bond_dissociation_enthalpy_ev": 3.912}
{"bond": "C-H", "radicals_formed": "CC(Br)C[CH]N(C)C + hydrogen atom ([H])", "bond_dissociation_enthalpy_ev": 3.988}
{"bond": "C-H", "radicals_formed": "[CH2]N(C)CCC(C)Br + hydrogen atom ([H])", "bond_dissociation_enthalpy_ev": 4.041}
{"bond": "C-H", "radicals_formed": "CC(Br)[CH]CN(C)C + hydrogen atom ([H])", "bond_dissociation_enthalpy_ev": 4.167}
{"bond": "C-H", "radicals_formed": "C[C](Br)CCN(C)C + hydrogen atom ([H])", "bond_dissociation_enthalpy_ev": 4.226}
{"bond": "C-H", "radicals_formed": "[CH2]C(Br)CCN(C)C + hydrogen atom ([H])", "bond_dissociation_enthalpy_ev": 4.321}